**Calculated acidities of CC(=O)Nc1ccncc1C#N (gas phase, 298.15 K, ±2 kJ/mol)**

ion formed: atom | deprotonation enthalpy (kJ/mol)
CC(=O)[N-]c1ccncc1C#N: N | 1392
[CH2-]C(=O)Nc1ccncc1C#N: C | 1472